Enthalpies of isomers (computed, gas phase, 298.15 K)

C2H5BrOS (±1 kJ/mol)

isomer: enthalpy above the lowest of these (kJ/mol)
O[C@H](S)CBr: 0.0
C[S@](=O)CBr: 71.6
OCSCBr: 19.5
SCOCBr: 39.0
OC[C@H](S)Br: 8.3

C7H11F3N2O (±1 kJ/mol)

FC(F)(F)O[C@H]1CC[C@@H]2NCN[C@@H]21: 0.0
FC(F)(F)O[C@H]1CC[C@H]2NCN[C@H]21: 6.0
FC(F)(F)O[C@H]1CC[C@@H]2NCN[C@H]21: 58.8
FC(F)(F)O[C@H]1CC[C@H]2NCN[C@@H]21: 56.2

C11H12FN5O2S2 (±1.3 kJ/mol)

N#CN1CCC[C@]2(F)CS[C@@H](OC(=O)c3nnns3)C[C@@H]12: 23.4
N#CN1CCC[C@]2(F)CS[C@@H](OC(=O)c3nnns3)C[C@H]12: 8.8
N#CN1CCC[C@]2(F)CS[C@H](OC(=O)c3nnns3)C[C@H]12: 0.0
N#CN1CCC[C@]2(F)CS[C@H](OC(=O)c3nnns3)C[C@@H]12: 40.6

C13H21F3O (±3 kJ/mol)

CC(=O)[C@H]1CC[C@H](C(F)(F)F)C[C@@H]1C(C)(C)C: 16.1
OCC[C@]1(C(F)(F)F)CCC[C@H]2CCCC[C@@H]21: 30.5
CC[C@H]1C[C@H](OC(F)(F)F)C[C@H]2CCCC[C@H]12: 0.0
C=C[C@H]1CC[C@@H](OC(F)(F)F)[C@@H](C(C)(C)C)C1: 85.5
OCC[C@H]1CCCC[C@]2(C(F)(F)F)CCC[C@H]12: 62.8